Calculated bonds broken and formed (gas phase, 298.15 K, bond dissociation enthalpies in kJ/mol, ±2 kJ/mol)

O=C(O)C=CC[N+](=O)[O-] + methane, C → COC(=O)C=CC[N+](=O)[O-] + hydrogen, [H][H]: ΔH 92.5 kJ/mol
  broken: O-H in O=C(O)C=CC[N+](=O)[O-] 465.2, C-H in methane, C 438.0
  formed: O-C in COC(=O)C=CC[N+](=O)[O-] 375.3, H-H in hydrogen, [H][H] 435.4

O=C(O)CC=CCCl + methane, C → CC=CCCl + acetic acid, CC(=O)O: ΔH 4.6 kJ/mol
  broken: C-C in O=C(O)CC=CCCl 408.2, C-H in methane, C 438.0
  formed: C-C in CC=CCCl 429.0, C-H in acetic acid, CC(=O)O 412.6

O=CC=CCBr + water, O → O=CC=C(O)CBr + hydrogen, [H][H]: ΔH 25.2 kJ/mol
  broken: C-H in O=CC=CCBr 450.7, O-H in water, O 496.4
  formed: C-O in O=CC=C(O)CBr 486.5, H-H in hydrogen, [H][H] 435.4

O=CC=CCC1CC1 + hydrogen, [H][H] → acrolein, C=CC=O + methylcyclopropane, CC1CC1: ΔH -25.2 kJ/mol
  broken: C-C in O=CC=CCC1CC1 419.9, H-H in hydrogen, [H][H] 435.4
  formed: C-H in acrolein, C=CC=O 468.3, C-H in methylcyclopropane, CC1CC1 412.2